# Reaction energies (computed, isolated molecules, 298.15 K, ±0.03 eV)

| reaction | ΔH (eV) | ΔG (eV) | log10 K |
| --- | --- | --- | --- |
| CSc1nc(C(=O)O)c[nH]1 = CSc1ncc[nH]1 + O=C=O (carbon dioxide) | -0.115 | -0.589 | 10.0 |
| CSc1nc(C(=O)O)c[nH]1 + O[N+](=O)[O-] (nitric acid) = CSc1nc(C(=O)O)c([N+](=O)[O-])[nH]1 + O (water) | -0.905 | -0.826 | 14.0 |
| CSc1nc(C(=O)O)c[nH]1 + ClCl (chlorine) = CSc1nc(C(=O)O)c(Cl)[nH]1 + Cl (hydrogen chloride) | -1.045 | -1.026 | 17.3 |
| CSc1nc(C(=O)O)c[nH]1 + C (methane) = CSc1nc(C)c[nH]1 + O=CO (formic acid) | 0.420 | 0.307 | -5.2 |
| CSc1nc(C(=O)O)c[nH]1 + CN (methylamine) = CNC(=O)c1c[nH]c(SC)n1 + O (water) | -0.405 | -0.394 | 6.7 |
| CSc1nc(C(=O)O)c[nH]1 + ClCl (chlorine) = O=C(O)c1c[nH]c(SCCl)n1 + Cl (hydrogen chloride) | -1.111 | -1.071 | 18.1 |
| CSc1nc(C(=O)O)c[nH]1 + OO (hydrogen peroxide) = CS(=O)c1nc(C(=O)O)c[nH]1 + O (water) | -2.122 | -2.050 | 34.7 |
| CSc1nc(C(=O)O)c[nH]1 + CO (methanol) = COC(=O)c1c[nH]c(SC)n1 + O (water) | -0.149 | -0.111 | 1.9 |
| OCCC#CCCl = C=CC#CCCl + O (water) | 0.359 | -0.133 | 2.2 |
| OCCC#CCCl = O=CCC#CCCl + [H][H] (hydrogen) | 0.854 | 0.457 | -7.7 |
| OCCC#CCCl + ClCl (chlorine) = OCCC#CC(Cl)Cl + Cl (hydrogen chloride) | -1.034 | -1.003 | 17.0 |
| OCCC#CCCl + C (methane) = C#CCCl (chloromethylacetylene) + CCCO (1-propanol) | 0.358 | 0.288 | -4.9 |
| OCCC#CCCl + [H][H] (hydrogen) = OCCC=CCCl | -1.805 | -1.398 | 23.6 |
| OCCC#CCCl + ClCl (chlorine) = OCC(Cl)C#CCCl + Cl (hydrogen chloride) | -1.170 | -1.144 | 19.3 |
| OCCC#CCCl + C (methane) = CC#CCCl + CCO (ethanol) | 0.135 | 0.020 | -0.3 |
| OCCC#CCCl + O (water) = OCC#CCCO + Cl (hydrogen chloride) | 0.216 | 0.232 | -3.9 |
| C#CCC(O)(C#N)CO + O (water) = C#CCC(O)(CO)C(N)=O | -1.060 | -0.541 | 9.1 |
| C#CCC(O)(C#N)CO + C (methane) = C#C (acetylene) + CCC(O)(C#N)CO | 0.233 | 0.233 | -3.9 |
| C#CCC(O)(C#N)CO = C#CCC(C#N)=CO + O (water) | 0.172 | -0.331 | 5.6 |
| C#CCC(O)(C#N)CO = C#CCC(O)(C#N)C=O + [H][H] (hydrogen) | 0.978 | 0.588 | -9.9 |
| C#CCC(O)(C#N)CO + [H][H] (hydrogen) = C=CCC(O)(C#N)CO | -1.780 | -1.401 | 23.7 |
| C#CCC(O)(C#N)CO + C (methane) = C#CCC(C)(O)CO + C#N (hydrogen cyanide) | 0.122 | 0.117 | -2.0 |
| C#CCC(O)(C#N)CO + ClCl (chlorine) = C#CC(Cl)C(O)(C#N)CO + Cl (hydrogen chloride) | -1.044 | -1.016 | 17.2 |
| C#CCC(O)(C#N)CO + ClCl (chlorine) = C#CCC(O)(C#N)C(O)Cl + Cl (hydrogen chloride) | -1.269 | -1.238 | 20.9 |
| CC#Cc1cc(S)no1 + ClCl (chlorine) = Sc1cc(C#CCCl)on1 + Cl (hydrogen chloride) | -0.984 | -0.943 | 15.9 |
| CC#Cc1cc(S)no1 + O[N+](=O)[O-] (nitric acid) = CC#Cc1onc(S)c1[N+](=O)[O-] + O (water) | -1.025 | -0.954 | 16.1 |
| CC#Cc1cc(S)no1 + ClCl (chlorine) = CC#Cc1onc(S)c1Cl + Cl (hydrogen chloride) | -1.080 | -1.062 | 18.0 |
| CC#Cc1cc(S)no1 + [H][H] (hydrogen) = CC=Cc1cc(S)no1 | -1.847 | -1.425 | 24.1 |
| CC#Cc1cc(S)no1 + C (methane) = C#CC (propyne) + Cc1cc(S)no1 | 0.155 | 0.134 | -2.3 |